Geometry (computed, isolated molecules, Å, at the energy minimum)

15
C4H7NO2S
C -0.509 -1.170 -0.037
C 0.876 1.777 1.571
H 1.852 1.972 1.999
N -0.297 -1.203 -1.479
H -2.289 -0.408 -1.015
H -2.157 -2.239 -1.095
H -0.081 -1.997 0.508
H 0.098 1.892 2.322
C -1.665 -1.291 -0.939
O 1.781 -0.352 0.893
H 0.674 2.483 0.767
C 0.849 0.392 1.007
S 0.103 0.285 -2.250
H 1.181 -0.201 -2.871
O -0.417 0.061 0.618

Structure: CC(=O)O[C@H]1C[N@@]1S

17
C4H9NO2Si
O -1.216 0.083 -0.323
C -2.128 -1.718 -1.527
H -2.969 -1.076 -1.779
H -0.993 1.258 2.026
H 2.922 0.339 2.445
N 0.711 0.308 1.096
H 0.319 2.440 1.517
C -0.103 0.854 0.058
H -1.905 -2.394 -2.344
H -2.398 -2.286 -0.639
H 0.362 1.361 -0.777
C -0.145 1.468 1.390
H 2.901 1.654 0.436
O 0.177 -1.035 -1.690
C -0.921 -0.887 -1.223
H 2.946 -0.755 0.280
Si 2.440 0.386 1.054

Structure: CC(=O)O[C@H]1C[N@]1[SiH3]

26
C7H15NO2Si
C 1.200 1.383 -2.537
O -0.282 -1.818 1.810
H 0.642 2.319 -2.584
H 1.344 1.030 -3.559
C 0.228 -1.064 4.040
H -1.744 -0.050 0.676
H -1.280 -0.587 -3.267
C -0.223 -0.928 2.618
H 0.784 -2.107 -0.596
H -1.922 -0.979 -1.677
H 1.196 -0.577 4.148
Si 0.303 0.119 -1.508
H -2.000 0.679 -2.282
C -0.721 1.920 0.457
H 1.309 -1.998 -2.284
H -0.281 2.667 1.104
C -1.382 -0.220 -2.245
N 0.167 0.810 0.088
H 2.181 1.598 -2.112
H 0.316 -2.114 4.293
C -0.908 0.564 0.985
H -0.471 -0.564 4.706
H -1.435 2.287 -0.273
O -0.557 0.352 2.337
H 2.277 -1.262 -1.002
C 1.259 -1.461 -1.336

Structure: CC(=O)O[C@H]1C[N@]1[Si](C)(C)C

26
C10H12N2O2
O 2.700 0.665 1.015
C -2.980 -0.596 -1.368
H -3.227 1.018 0.026
H 4.113 1.819 2.788
C 1.826 0.434 -0.060
H -0.889 0.953 0.826
H 1.391 1.333 -0.475
C -0.757 -1.546 -1.445
H -2.395 -2.211 -2.655
C 2.115 -0.723 -0.918
H -0.065 -2.271 -1.852
C -2.536 0.293 -0.388
H 2.762 2.229 3.882
H 3.254 0.540 3.634
H 2.939 -1.372 -0.665
H -4.946 -0.134 -1.205
H -4.631 -1.389 -2.237
O 1.058 1.851 1.996
C 3.139 1.514 3.161
C -1.224 0.265 0.062
C -0.323 -0.656 -0.469
H 1.869 -0.634 -1.969
N -4.289 -0.519 -1.864
C -2.073 -1.516 -1.891
N 1.002 -0.734 0.042
C 2.168 1.389 2.029

Structure: CC(=O)O[C@H]1CN1c1ccc(N)cc1

26
C10H10N2O4
C -0.056 2.103 2.502
C 1.232 2.156 1.990
H -1.150 -3.471 -3.825
H -1.374 -1.808 -4.347
C -1.046 1.320 1.925
C 0.630 -1.517 -0.951
C -1.217 -2.039 -2.250
H 2.586 -1.112 -0.049
C 1.534 1.400 0.868
C 0.553 0.607 0.272
H -2.730 -2.673 -3.590
C -1.655 -2.538 -3.590
N -0.379 2.898 3.687
O 0.512 3.580 4.175
H 2.556 -0.976 -1.885
H 2.529 1.429 0.445
C 2.007 -0.994 -0.956
O 0.138 -2.030 -2.156
N 0.845 -0.101 -0.909
O -1.521 2.835 4.120
C -0.739 0.569 0.802
O -1.935 -1.681 -1.355
H 0.230 -1.998 -0.068
H -1.487 -0.047 0.324
H 1.971 2.779 2.468
H -2.034 1.308 2.356

Structure: CC(=O)O[C@H]1CN1c1ccc([N+](=O)[O-])cc1